**Conformers (computed, isolated molecules, atoms numbered as in the SMILES, hydrogens last, ±0.1 kcal/mol)**

**C=CC/C=C/C=C/C=C\C(C)=O**

conformer: shape | energy above the lowest (kcal/mol)
- 1: C1-C2-C3-C4 117°; C2-C3-C4-C5 114°; C4-C5-C6-C7 179°; C6-C7-C8-C9 179°; C8-C9-C10-C11 179° | 0.00
- 2: C1-C2-C3-C4 11°; C2-C3-C4-C5 -117°; C4-C5-C6-C7 -180°; C6-C7-C8-C9 180°; C8-C9-C10-C11 180° | 0.15
- 3: C1-C2-C3-C4 -116°; C2-C3-C4-C5 10°; C4-C5-C6-C7 179°; C6-C7-C8-C9 179°; C8-C9-C10-C11 178° | 0.22
- 4: C1-C2-C3-C4 121°; C2-C3-C4-C5 -123°; C4-C5-C6-C7 179°; C6-C7-C8-C9 180°; C8-C9-C10-C11 178° | 0.50

**C=CC/C=C/C=C\C=C\C(C)=O**

- 1: C1-C2-C3-C4 116°; C2-C3-C4-C5 118°; C4-C5-C6-C7 -180°; C6-C7-C8-C9 180°; C8-C9-C10-C11 0° | 0.00
- 2: C1-C2-C3-C4 -117°; C2-C3-C4-C5 -118°; C4-C5-C6-C7 -180°; C6-C7-C8-C9 179°; C8-C9-C10-C11 -180° | 0.08
- 3: C1-C2-C3-C4 10°; C2-C3-C4-C5 -116°; C4-C5-C6-C7 -179°; C6-C7-C8-C9 -179°; C8-C9-C10-C11 0° | 0.13
- 4: C1-C2-C3-C4 -118°; C2-C3-C4-C5 12°; C4-C5-C6-C7 -179°; C6-C7-C8-C9 -180°; C8-C9-C10-C11 -180° | 0.21
- 5: C1-C2-C3-C4 10°; C2-C3-C4-C5 -117°; C4-C5-C6-C7 -180°; C6-C7-C8-C9 -180°; C8-C9-C10-C11 180° | 0.25

**C=CC/C=C/C=C/C=C/C(C)C**

- 1: C1-C2-C3-C4 10°; C2-C3-C4-C5 -116°; C4-C5-C6-C7 180°; C6-C7-C8-C9 180°; C8-C9-C10-C11 119° | 0.00
- 2: C1-C2-C3-C4 118°; C2-C3-C4-C5 -11°; C4-C5-C6-C7 -180°; C6-C7-C8-C9 -180°; C8-C9-C10-C11 -118° | 0.11
- 3: C1-C2-C3-C4 -118°; C2-C3-C4-C5 -117°; C4-C5-C6-C7 179°; C6-C7-C8-C9 179°; C8-C9-C10-C11 -3° | 0.14
- 4: C1-C2-C3-C4 10°; C2-C3-C4-C5 -117°; C4-C5-C6-C7 179°; C6-C7-C8-C9 179°; C8-C9-C10-C11 122° | 0.29
- 5: C1-C2-C3-C4 117°; C2-C3-C4-C5 -10°; C4-C5-C6-C7 -179°; C6-C7-C8-C9 -179°; C8-C9-C10-C11 3° | 0.43